**Enthalpies of isomers of C8H12O4, calculated (gas phase, 298.15 K, ±0.9 kJ/mol)**

isomer: enthalpy above the lowest of these (kJ/mol)
- CC[C@@H]1C[C@@H](C(=O)OC)OC1=O: 0
- CC[C@@H]1C[C@H](C(=O)OC)OC1=O: 5